**Tautomeric equilibria (calculated, gas phase, 298.15 K, machine-learned potential, ±0.5 kcal/mol)**

| tautomer A | tautomer B | ΔH (A to B) (kcal/mol) | ΔG (A to B) (kcal/mol) |
| --- | --- | --- | --- |
| C=Cc1cc2csnc2cc1C(N)=O | C=Cc1cc2csnc2cc1C(=N)O | 11.2 | 11.8 |
| O=C(CF)OCc1ccc(F)cc1 | OC(=CF)OCc1ccc(F)cc1 | 27.3 | 27.7 |
| COc1ccc(C(N)=O)o1 | COc1ccc(C(=N)O)o1 | 11.8 | 12.7 |
| C=NOC(=O)CCOC | C=NOC(O)=CCOC | 19.4 | 20.5 |